## Bond lengths and angles, calculated (gas phase, atoms numbered as in the SMILES, hydrogens last)

### NCSSCB(O)O

| bond | length (Å) |
| --- | --- |
| N1-C2 | 1.429 |
| C2-S3 | 1.850 |
| S3-S4 | 2.036 |
| S4-C5 | 1.823 |
| C5-B6 | 1.584 |
| B6-O7 | 1.358 |
| B6-O8 | 1.360 |

| angle | value (degrees) |
| --- | --- |
| N1-C2-S3 | 116.2 |
| C2-S3-S4 | 101.3 |
| S3-S4-C5 | 103.9 |
| S4-C5-B6 | 114.5 |
| C5-B6-O7 | 123.8 |
| C5-B6-O8 | 117.2 |
| O7-B6-O8 | 119.0 |

### O=CCCC(=O)CCl

| bond | length (Å) |
| --- | --- |
| O1=C2 | 1.209 |
| C2-C3 | 1.502 |
| C3-C4 | 1.516 |
| C4-C5 | 1.513 |
| C5=O6 | 1.209 |
| C5-C7 | 1.513 |
| C7-Cl8 | 1.783 |

| angle | value (degrees) |
| --- | --- |
| O1-C2-C3 | 123.3 |
| C2-C3-C4 | 111.3 |
| C3-C4-C5 | 110.6 |
| C4-C5-O6 | 122.0 |
| C4-C5-C7 | 118.2 |
| O6-C5-C7 | 119.8 |
| C5-C7-Cl8 | 111.4 |

### NN[C@@H]1O[C@@H](OC(F)(F)F)CCC[C@@H]1C=O

| bond | length (Å) |
| --- | --- |
| N1-N2 | 1.423 |
| N2-C3 | 1.429 |
| C3-O4 | 1.439 |
| O4-C5 | 1.385 |
| C5-O6 | 1.448 |
| O6-C7 | 1.340 |
| C7-F8 | 1.337 |
| C7-F9 | 1.321 |
| C7-F10 | 1.338 |
| C5-C11 | 1.511 |
| C11-C12 | 1.527 |
| C12-C13 | 1.536 |
| C13-C14 | 1.524 |
| C14-C15 | 1.518 |
| C15=O16 | 1.207 |
| C14-C3 | 1.560 |

| angle | value (degrees) |
| --- | --- |
| N1-N2-C3 | 114.5 |
| N2-C3-O4 | 108.1 |
| N2-C3-C14 | 110.4 |
| O4-C3-C14 | 111.4 |
| C3-O4-C5 | 116.6 |
| O4-C5-O6 | 110.6 |
| O4-C5-C11 | 114.3 |
| O6-C5-C11 | 105.3 |
| C5-O6-C7 | 116.3 |
| O6-C7-F8 | 113.1 |
| O6-C7-F9 | 108.3 |
| O6-C7-F10 | 112.3 |
| F8-C7-F9 | 108.2 |
| F8-C7-F10 | 106.5 |